Reaction energies, computed (gas phase, 298.15 K, ±4 kJ/mol)

| reaction | heat of reaction (kJ/mol) |
| --- | --- |
| O=[N+]([O-])C1CCCC1 + ClCl = O=[N+]([O-])C1(Cl)CCCC1 + Cl | -108.8 |
| O=[N+]([O-])C1CCCC1 + ClCl = O=[N+]([O-])C1CCC(Cl)C1 + Cl | -130.5 |
| O=[N+]([O-])C1CCCC1 + 3 [H][H] = NC1CCCC1 + 2 O | -426.3 |
| O=[N+]([O-])c1ccc(C2CCCC2)cc1 + ClCl = O=[N+]([O-])c1ccc(C2(Cl)CCCC2)cc1 + Cl | -130.5 |
| O=[N+]([O-])c1ccc(C2CCCC2)cc1 + O[N+](=O)[O-] = O=[N+]([O-])c1ccc(C2CCCC2)c([N+](=O)[O-])c1 + O | -104.7 |
| O=[N+]([O-])c1ccc(C2CCCC2)cc1 + ClCl = O=[N+]([O-])c1ccc(C2CCCC2)cc1Cl + Cl | -93.3 |
| O=[N+]([O-])c1ccc(C2CCCC2)cc1 + ClCl = O=[N+]([O-])c1ccc(C2CCCC2)c(Cl)c1 + Cl | -117.1 |